**Reaction energies (computed, isolated molecules, 298.15 K, ±2 to 4 kJ/mol)**

reaction,type,reaction enthalpy (kJ/mol)
COc1csc(SC)n1 + ClCl = COc1nc(SC)sc1Cl + Cl,chlorination of the aromatic ring,-99.2
COc1csc(SC)n1 + ClCl = COc1csc(SCCl)n1 + Cl,chlorination of a saturated carbon,-107.5
COc1csc(SC)n1 + ClCl = CSc1nc(OCCl)cs1 + Cl,chlorination of a saturated carbon,-127.6
COc1csc(SC)n1 + OO = COc1csc(S(C)=O)n1 + O,oxidation of the sulfur atom with hydrogen peroxide,-201.7
COc1csc(SC)n1 + O[N+](=O)[O-] = COc1nc(SC)sc1[N+](=O)[O-] + O,nitration of the aromatic ring with nitric acid,-104.7
C1=C(Oc2ccccc2)CC1c1ccccc1 + ClCl = ClC1C(Oc2ccccc2)=CC1c1ccccc1 + Cl,chlorination of a saturated carbon,-126.5
C1=C(Oc2ccccc2)CC1c1ccccc1 + O[N+](=O)[O-] = O=[N+]([O-])c1ccc(OC2=CC(c3ccccc3)C2)cc1 + O,nitration of the aromatic ring with nitric acid,-127.4
C1=C(Oc2ccccc2)CC1c1ccccc1 + ClCl = Clc1cccc(C2C=C(Oc3ccccc3)C2)c1 + Cl,chlorination of the aromatic ring,-125.0
C1=C(Oc2ccccc2)CC1c1ccccc1 + Br = BrC1C(Oc2ccccc2)CC1c1ccccc1,addition of hydrogen bromide to the C=C bond,-83.1
C1=C(Oc2ccccc2)CC1c1ccccc1 + [H][H] = c1ccc(OC2CC(c3ccccc3)C2)cc1,hydrogenation of the C=C bond,-128.9
C1=C(Oc2ccccc2)CC1c1ccccc1 + O = OC1C(Oc2ccccc2)CC1c1ccccc1,addition of water to the C=C bond,-58.5
C1=C(Oc2ccccc2)CC1c1ccccc1 + ClCl = Clc1ccccc1C1C=C(Oc2ccccc2)C1 + Cl,chlorination of the aromatic ring,-126.2
C1=C(Oc2ccccc2)CC1c1ccccc1 + Cl = ClC1(Oc2ccccc2)CC(c2ccccc2)C1,addition of hydrogen chloride to the C=C bond,-80.1
N#CCC(=O)SCCc1ccccc1 + O = NC(=O)CC(=O)SCCc1ccccc1,addition of water to the C≡N bond,-93.6
N#CCC(=O)SCCc1ccccc1 + OO = N#CCC(=O)S(=O)CCc1ccccc1 + O,oxidation of the sulfur atom with hydrogen peroxide,-172.4
N#CCC(=O)SCCc1ccccc1 + C = CC#N + CC(=O)SCCc1ccccc1,exchange of groups with methane,-15.0
N#CCC(=O)SCCc1ccccc1 + C = CCSC(=O)CC#N + Cc1ccccc1,exchange of groups with methane,13.8
N#CCC(=O)SCCc1ccccc1 + O[N+](=O)[O-] = N#CCC(=O)SCCc1cccc([N+](=O)[O-])c1 + O,nitration of the aromatic ring with nitric acid,-131.0
N#CCC(=O)SCCc1ccccc1 + ClCl = N#CCC(=O)SCCc1ccccc1Cl + Cl,chlorination of the aromatic ring,-130.7
N#CCC(=O)SCCc1ccccc1 + ClCl = N#CC(Cl)C(=O)SCCc1ccccc1 + Cl,chlorination of a saturated carbon,-87.4
N#CCC(=O)SCCc1ccccc1 + ClCl = N#CCC(=O)SCC(Cl)c1ccccc1 + Cl,chlorination of a saturated carbon,-123.3
N#Cc1cscc1[N+](=O)[O-] + O[N+](=O)[O-] = N#Cc1csc([N+](=O)[O-])c1[N+](=O)[O-] + O,nitration of the aromatic ring with nitric acid,-59.8
N#Cc1cscc1[N+](=O)[O-] + C = C#N + Cc1cscc1[N+](=O)[O-],exchange of groups with methane,11.8
N#Cc1cscc1[N+](=O)[O-] + ClCl = N#Cc1csc(Cl)c1[N+](=O)[O-] + Cl,chlorination of the aromatic ring,-84.4
N#Cc1cscc1[N+](=O)[O-] + 3 [H][H] = N#Cc1cscc1N + 2 O,reduction of the nitro group with hydrogen,-484.3
N#Cc1cscc1[N+](=O)[O-] + O[N+](=O)[O-] = N#Cc1c([N+](=O)[O-])csc1[N+](=O)[O-] + O,nitration of the aromatic ring with nitric acid,-75.7
N#Cc1cscc1[N+](=O)[O-] + ClCl = N#Cc1c([N+](=O)[O-])csc1Cl + Cl,chlorination of the aromatic ring,-98.0
N#Cc1cscc1[N+](=O)[O-] + O = NC(=O)c1cscc1[N+](=O)[O-],addition of water to the C≡N bond,-84.2
O=C(CCl)OCO = O=COC(=O)CCl + [H][H],loss of hydrogen from the alcohol,64.6
O=C(CCl)OCO + O = O=C(O)CCl + OCO,hydrolysis of the C(=O)-O bond,14.9
O=C(CCl)OCO + C = CC(=O)OCO + CCl,exchange of groups with methane,-6.3
O=C(CCl)OCO + O = O=C(CO)OCO + Cl,exchange of chlorine for hydroxyl,4.8
O=C(CCl)OCO + C = CCCl + O=COCO,exchange of groups with methane,17.7
O=C(CCl)OCO + ClCl = O=C(CCl)OC(O)Cl + Cl,chlorination of a saturated carbon,-122.8
O=C(CCl)OCO + ClCl = O=C(OCO)C(Cl)Cl + Cl,chlorination of a saturated carbon,-96.6
C#Cc1c[nH]c(NC(C)=O)n1 + O[N+](=O)[O-] = C#Cc1nc(NC(C)=O)[nH]c1[N+](=O)[O-] + O,nitration of the aromatic ring with nitric acid,-108.3
C#Cc1c[nH]c(NC(C)=O)n1 + ClCl = C#Cc1nc(NC(C)=O)[nH]c1Cl + Cl,chlorination of the aromatic ring,-106.5
C#Cc1c[nH]c(NC(C)=O)n1 + C = C#Cc1c[nH]c(NC=O)n1 + CC,exchange of groups with methane,40.1
C#Cc1c[nH]c(NC(C)=O)n1 + ClCl = C#Cc1c[nH]c(NC(=O)CCl)n1 + Cl,chlorination of a saturated carbon,-107.1
C#Cc1c[nH]c(NC(C)=O)n1 + O = C#Cc1c[nH]c(N)n1 + CC(=O)O,hydrolysis of the C(=O)-N bond,27.1
C#Cc1c[nH]c(NC(C)=O)n1 + C = C#C + CC(=O)Nc1nc(C)c[nH]1,exchange of groups with methane,26.4
C#Cc1c[nH]c(NC(C)=O)n1 + [H][H] = C=Cc1c[nH]c(NC(C)=O)n1,hydrogenation of the C#C bond to C=C,-181.3
CC(=O)Oc1ccc2cccc([N+](=O)[O-])c2c1 + C = CC + O=COc1ccc2cccc([N+](=O)[O-])c2c1,exchange of groups with methane,44.0
CC(=O)Oc1ccc2cccc([N+](=O)[O-])c2c1 + O[N+](=O)[O-] = CC(=O)Oc1ccc2cc([N+](=O)[O-])cc([N+](=O)[O-])c2c1 + O,nitration of the aromatic ring with nitric acid,-117.2
CC(=O)Oc1ccc2cccc([N+](=O)[O-])c2c1 + ClCl = O=C(CCl)Oc1ccc2cccc([N+](=O)[O-])c2c1 + Cl,chlorination of a saturated carbon,-93.1
CC(=O)Oc1ccc2cccc([N+](=O)[O-])c2c1 + O[N+](=O)[O-] = CC(=O)Oc1ccc2c([N+](=O)[O-])ccc([N+](=O)[O-])c2c1 + O,nitration of the aromatic ring with nitric acid,-100.2
CC(=O)Oc1ccc2cccc([N+](=O)[O-])c2c1 + ClCl = CC(=O)Oc1cc2c([N+](=O)[O-])cccc2cc1Cl + Cl,chlorination of the aromatic ring,-116.1
CC(=O)Oc1ccc2cccc([N+](=O)[O-])c2c1 + ClCl = CC(=O)Oc1cc(Cl)c2cccc([N+](=O)[O-])c2c1 + Cl,chlorination of the aromatic ring,-116.7
CC(=O)Oc1ccc2cccc([N+](=O)[O-])c2c1 + O = CC(=O)O + O=[N+]([O-])c1cccc2ccc(O)cc12,hydrolysis of the C(=O)-O bond,-13.5
CC(=O)Oc1ccc2cccc([N+](=O)[O-])c2c1 + 3 [H][H] = CC(=O)Oc1ccc2cccc(N)c2c1 + 2 O,reduction of the nitro group with hydrogen,-470.9
Oc1ccnc(Br)n1 + ClCl = Oc1cc(Cl)nc(Br)n1 + Cl,chlorination of the aromatic ring,-123.6
Oc1ccnc(Br)n1 + ClCl = Oc1nc(Br)ncc1Cl + Cl,chlorination of the aromatic ring,-105.4
Oc1ccnc(Br)n1 + O[N+](=O)[O-] = O=[N+]([O-])c1cc(O)nc(Br)n1 + O,nitration of the aromatic ring with nitric acid,-103.3
Oc1ccnc(Br)n1 + Cl = Oc1ccnc(Cl)n1 + Br,exchange of bromine for chlorine,0.5
Oc1ccnc(Br)n1 + O[N+](=O)[O-] = O=[N+]([O-])c1cnc(Br)nc1O + O,nitration of the aromatic ring with nitric acid,-103.0